## Calculated bonds broken and formed (isolated molecules, 298.15 K, bond dissociation enthalpies in kJ/mol, from a machine-learned potential, ±3 kJ/mol)

O=C1CC(Cc2ccccc2)C(=O)N1 + N → NCc1ccccc1 + O=C1CCC(=O)N1
Broken: C-C in O=C1CC(Cc2ccccc2)C(=O)N1 307, N-H in N 449
Formed: C-N in NCc1ccccc1 306, C-H in O=C1CCC(=O)N1 397
ΔH = 756 - 703 = 53 kJ/mol

COCCC(=O)CC(O)Cl + Cl → COC(Cl)CC(=O)CC(O)Cl + [H][H]
Broken: C-H in COCCC(=O)CC(O)Cl 397, Cl-H in Cl 431
Formed: C-Cl in COC(Cl)CC(=O)CC(O)Cl 340, H-H in [H][H] 435
ΔH = 828 - 775 = 53 kJ/mol

CCc1cc(OC(C)=O)nc(C(=O)OC)n1 + C → CC + CCc1cc(OC(C)=O)nc(C(=O)O)n1
Broken: C-O in CCc1cc(OC(C)=O)nc(C(=O)OC)n1 360, C-H in C 438
Formed: C-C in CC 377, O-H in CCc1cc(OC(C)=O)nc(C(=O)O)n1 462
ΔH = 798 - 839 = -41 kJ/mol